Computed positions (Å) and forces (kcal/mol/Å, ±0.2), distorted molecules. Atoms in the order of the SMILES, hydrogens last

## CC(=O)O[C@H]1CC[C@@H](CN)C1

Energy above the relaxed shape: 38.6 kcal/mol

atom  x (Å)   y (Å)   z (Å)   Fx (kcal/mol/Å)  Fy (kcal/mol/Å)  Fz (kcal/mol/Å)
C1    -2.018  2.984   0.640   20.8             48.9             -21.0
C2    -2.087  1.632   -0.035  -36.9            26.4             45.6
O3    -3.102  0.979   0.011   -8.7             -12.7            -11.6
O4    -0.953  1.243   -0.509  29.9             -31.0            -32.0
C5    -0.999  -0.175  -1.138  140.6            66.3             54.8
C6    0.330   -0.202  -1.934  -35.9            13.9             -69.3
C7    1.447   -0.452  -0.925  -108.7           77.8             52.0
C8    0.773   -1.402  0.090   15.1             -12.5            -56.4
C9    1.308   -1.390  1.451   54.8             43.9             -19.6
N10   2.757   -1.660  1.462   -30.4            -8.8             -58.2
C11   -0.685  -1.135  -0.051  -92.3            -24.0            39.3
H12   -1.662  3.776   -0.108  -12.6            -25.5            16.8
H13   -1.193  3.015   1.376   -14.3            -6.2             -1.8
H14   -2.977  3.373   1.055   18.3             -19.6            -6.4
H15   -1.878  -0.177  -1.590  -83.2            -14.6            -49.0
H16   0.403   0.721   -2.636  4.3              -29.4            34.6
H17   0.214   -1.027  -2.695  7.5              8.0              20.4
H18   1.603   0.575   -0.476  3.7              -25.3            -1.2
H19   2.263   -0.728  -1.396  94.1             -39.7            -42.1
H20   0.894   -2.379  -0.307  13.0             -25.6            -8.8
H21   1.142   -0.399  1.794   -11.3            23.8             20.8
H22   0.815   -2.062  2.035   -29.4            -43.7            40.6
H23   3.227   -0.918  0.970   3.5              1.6              -0.4
H24   3.093   -1.684  2.361   20.9             -0.6             55.8
H25   -1.115  -0.784  0.921   3.7              -2.1             -16.6
H26   -1.382  -2.006  -0.314  33.4             10.8             13.7

## C=CBCC#CC

Energy above the relaxed shape: 154.0 kcal/mol

atom  x (Å)   y (Å)   z (Å)   Fx (kcal/mol/Å)  Fy (kcal/mol/Å)  Fz (kcal/mol/Å)
C1    1.570   0.918   2.297   106.1            80.4             42.3
C2    0.624   1.151   1.417   -18.3            -20.7            11.6
B3    -0.384  0.050   1.318   10.1             -19.3            22.1
C4    -1.673  0.233   0.577   -57.4            58.2             -86.1
C5    -1.183  -0.340  -0.731  62.2             20.9             -76.2
C6    -0.533  -0.473  -1.820  -4.0             -30.0            94.2
C7    0.379   -1.142  -2.811  -879.0           -21.8            -92.2
H8    1.845   0.046   2.896   -11.3            -0.7             -16.8
H9    2.354   1.874   2.500   -47.2            -60.3            -4.0
H10   0.425   2.152   1.172   3.1              25.8             -22.1
H11   -0.107  -0.949  1.932   -6.1             -0.5             -10.1
H12   -2.487  -0.433  0.691   -26.4            -6.3             29.2
H13   -2.123  1.397   0.308   32.1             -74.6            23.2
H14   -0.031  -2.261  -3.108  24.2             48.9             40.6
H15   -0.246  -0.800  -3.791  62.5             1.0              30.3
H16   1.133   -1.171  -2.802  749.5            -1.1             13.9